Bonds broken and formed (calculated, isolated molecules, 298.15 K, bond dissociation enthalpies in kJ/mol, from a machine-learned potential, ±2 kJ/mol):

OC1CC(c2ccccc2)CO1 + hydrogen chloride, Cl -> OC1CC(c2ccc(Cl)cc2)CO1 + hydrogen, [H][H]; broken C-H in OC1CC(c2ccccc2)CO1 472, Cl-H in hydrogen chloride, Cl 431; formed C-Cl in OC1CC(c2ccc(Cl)cc2)CO1 407, H-H in hydrogen, [H][H] 435; ΔH 903 - 842 = 61 kJ/mol

OC1COC(O)C1 + water, O -> hydrogen peroxide, OO + OC1CCCO1; broken O-C in OC1COC(O)C1 401, O-H in water, O 496; formed O-O in hydrogen peroxide, OO 210, C-H in OC1CCCO1 412; ΔH 897 - 622 = 275 kJ/mol

OC1COC(c2ccccc2)C1 + hydrogen fluoride, F -> OC1COC(F)C1 + benzene, c1ccccc1; broken C-C in OC1COC(c2ccccc2)C1 409, F-H in hydrogen fluoride, F 570; formed C-F in OC1COC(F)C1 493, C-H in benzene, c1ccccc1 471; ΔH 979 - 964 = 15 kJ/mol

OCC1CC(O)CO1 + hydrogen, [H][H] -> CC1CC(O)CO1 + water, O; broken C-O in OCC1CC(O)CO1 405, H-H in hydrogen, [H][H] 435; formed C-H in CC1CC(O)CO1 430, O-H in water, O 496; ΔH 840 - 926 = -86 kJ/mol